Computed proton affinities (gas phase, 298.15 K, ±0.4 kcal/mol)

CSC1OC1C

ion formed: atom | proton affinity (kcal/mol)
- C[SH+]C1OC1C: S | 195.4

COCCOCC(=O)O

- C[OH+]CCOCC(=O)O: O | 213.7
- COCC[OH+]CC(=O)O: O | 200.7